Relaxed molecules, computed positions (Å). Atoms in the order of the SMILES, hydrogens last

atom x y z
C1 -2.436 0.568 2.861
C2 -1.952 0.657 1.615
C3 -1.002 -0.317 1.120
C4 -0.426 -0.373 -0.103
C5 0.543 -1.449 -0.435
C6 1.094 -2.317 0.668
O7 0.880 -1.631 -1.591
C8 -0.743 0.640 -1.159
O9 -1.855 1.118 -1.258
C10 0.331 1.088 -2.130
C11 1.700 1.275 -1.541
O12 2.001 1.163 -0.381
O13 2.586 1.620 -2.492
H14 -3.139 1.293 3.243
H15 -2.139 -0.237 3.522
H16 -2.270 1.451 0.958
H17 -0.709 -1.070 1.843
H18 1.815 -3.000 0.231
H19 1.575 -1.703 1.429
H20 0.300 -2.890 1.145
H21 0.410 0.351 -2.930
H22 0.003 2.027 -2.571
H23 3.434 1.737 -2.045

Bonds of each atom but hydrogen, with their lengths:
C1: C2 1.340, H14 1.080, H15 1.083
C2: C1 1.340, C3 1.448, H16 1.079
C3: C2 1.448, C4 1.353, H17 1.084
C4: C3 1.353, C5 1.486, C8 1.497
C5: C4 1.486, C6 1.508, O7 1.218
C6: C5 1.508, H18 1.085, H19 1.090, H20 1.089
O7: C5 1.218
C8: C4 1.497, O9 1.214, C10 1.516
O9: C8 1.214
C10: C8 1.516, C11 1.502, H21 1.091, H22 1.088
C11: C10 1.502, O12 1.204, O13 1.345
O12: C11 1.204
O13: C11 1.345, H23 0.966

Double bonds: C1=C2, C3=C4, C5=O7, C8=O9, C11=O12

SMILES: C=C/C=C(/C(C)=O)C(=O)CC(=O)O

---

atom x y z
C1 -1.993 1.373 -2.122
S2 -2.233 0.019 -0.960
C3 -1.210 0.610 0.400
C4 0.300 0.450 0.156
C5 1.019 1.144 1.230
N6 1.563 1.681 2.100
C7 0.710 -1.005 0.070
C8 2.100 -1.451 0.407
C9 0.955 -1.805 1.317
H10 -0.964 1.434 -2.470
H11 -2.637 1.172 -2.975
H12 -2.290 2.319 -1.671
H13 -1.492 0.024 1.274
H14 -1.457 1.652 0.598
H15 0.567 0.954 -0.776
H16 0.219 -1.520 -0.743
H17 2.536 -2.232 -0.197
H18 2.795 -0.707 0.766
H19 0.909 -1.285 2.263
H20 0.607 -2.826 1.335

Bonds of each atom but hydrogen, with their lengths:
C1: S2 1.800, H10 1.088, H11 1.088, H12 1.089
S2: C1 1.800, C3 1.802
C3: S2 1.802, C4 1.538, H13 1.089, H14 1.089
C4: C3 1.538, C5 1.467, C7 1.514, H15 1.093
C5: C4 1.467, N6 1.158
N6: C5 1.158
C7: C4 1.514, C8 1.498, C9 1.502, H16 1.080
C8: C7 1.498, C9 1.505, H17 1.079, H18 1.080
C9: C7 1.502, C8 1.505, H19 1.080, H20 1.079

Triple bond: C5#N6

SMILES: CSC[C@@H](C#N)C1CC1